# Calculated reaction enthalpies from bond strengths (gas phase, 298.15 K, bond dissociation enthalpies in kcal/mol, machine-learned potential, ±0.5 kcal/mol)

C=CCCC#Cc1ccc([N+](=O)[O-])cc1 + O → O=[N+]([O-])c1ccc(O)cc1 + C#CCCC=C; broken C-C in C=CCCC#Cc1ccc([N+](=O)[O-])cc1 140.3, O-H in O 118.6; formed C-O in O=[N+]([O-])c1ccc(O)cc1 112.9, C-H in C#CCCC=C 133.2; ΔH 258.9 - 246.1 = 12.8 kcal/mol

CC#CC + [H][H] → C#CC + C; broken C-C in CC#CC 125.1, H-H in [H][H] 104.1; formed C-H in C#CC 133.4, C-H in C 104.7; ΔH 229.2 - 238.1 = -8.9 kcal/mol